## Conformers (calculated, isolated molecules, atoms numbered as in the SMILES, hydrogens last, ±0.4 kJ/mol)

### COC(=O)[C@]1([C@H](O)c2cccnn2)OCCCS1

conformer	shape	relative energy (kJ/mol)
1	C1-O2-C3-O4 -6°; O2-C3-C5-C6 -68°; C3-C5-C6-O7 78°; C5-C6-O7-H23 -88°; C5-C6-C8-C9 -80°; C3 on C5 axial; C6 on C5 equatorial; hydrogen bond O7-H···N13 2.13 Å	0.00
2	C1-O2-C3-O4 -2°; O2-C3-C5-C6 -48°; C3-C5-C6-O7 -46°; C5-C6-O7-H23 -98°; C5-C6-C8-C9 -80°; C3 on C5 axial; C6 on C5 equatorial; hydrogen bond O7-H···N13 1.99 Å	1.69
3	C1-O2-C3-O4 -1°; O2-C3-C5-C6 -59°; C3-C5-C6-O7 -53°; C5-C6-O7-H23 -87°; C5-C6-C8-C9 -88°; hydrogen bond O7-H···N13 2.13 Å	8.15
4	C1-O2-C3-O4 1°; O2-C3-C5-C6 117°; C3-C5-C6-O7 -61°; C5-C6-O7-H23 -84°; C5-C6-C8-C9 -90°; hydrogen bond O7-H···N13 2.16 Å	10.53
5	C1-O2-C3-O4 -4°; O2-C3-C5-C6 -70°; C3-C5-C6-O7 72°; C5-C6-O7-H23 -93°; C5-C6-C8-C9 -79°; hydrogen bond O7-H···N13 2.06 Å	12.39

### COC(=O)[C@]1([C@H](O)c2cnn[nH]2)CCO[C@H]1C

conformer	shape	relative energy (kJ/mol)
1	C1-O2-C3-O4 -1°; O2-C3-C5-C6 134°; C3-C5-C6-O7 65°; C5-C6-O7-H22 -45°; C5-C6-C8-C9 -42°; hydrogen bond O7-H···O4 1.91 Å	0.00
2	C1-O2-C3-O4 -2°; O2-C3-C5-C6 -120°; C3-C5-C6-O7 43°; C5-C6-O7-H22 -174°; C5-C6-C8-C9 -128°; hydrogen bond N12-H···O4 1.96 Å	3.82
3	C1-O2-C3-O4 -3°; O2-C3-C5-C6 -57°; C3-C5-C6-O7 -47°; C5-C6-O7-H22 -75°; C5-C6-C8-C9 152°; hydrogen bond N12-H···O15 1.91 Å	4.26
4	C1-O2-C3-O4 -1°; O2-C3-C5-C6 -52°; C3-C5-C6-O7 74°; C5-C6-O7-H22 -53°; C5-C6-C8-C9 -18°	6.18
5	C1-O2-C3-O4 2°; O2-C3-C5-C6 122°; C3-C5-C6-O7 -52°; C5-C6-O7-H22 -79°; C5-C6-C8-C9 153°; hydrogen bond N12-H···O15 1.89 Å	9.44

### COC(=O)[C@]1([C@@H](O)c2cnn[nH]2)CCO[C@H]1C

conformer	shape	relative energy (kJ/mol)
1	C1-O2-C3-O4 0°; O2-C3-C5-C6 153°; C3-C5-C6-O7 177°; C5-C6-O7-H22 -30°; C5-C6-C8-C9 67°; hydrogen bond O7-H···O15 1.92 Å	0.00
2	C1-O2-C3-O4 -2°; O2-C3-C5-C6 -34°; C3-C5-C6-O7 179°; C5-C6-O7-H22 -29°; C5-C6-C8-C9 64°; hydrogen bond O7-H···O15 1.91 Å	0.12
3	C1-O2-C3-O4 -1°; O2-C3-C5-C6 -132°; C3-C5-C6-O7 -67°; C5-C6-O7-H22 48°; C5-C6-C8-C9 30°; hydrogen bond O7-H···O4 1.94 Å	8.86